## Computed proton affinities (gas phase, 298.15 K, machine-learned potential, ±0.5 kcal/mol)

### C#CC(=O)CCC(=O)Br

ion formed: atom; proton affinity (kcal/mol)
C#CC(=[OH+])CCC(=O)Br: O; 196.2

### CN1CCC(C#N)C1

C[NH+]1CCC(C#N)C1: N; 220.5
CN1CCC(C#[NH+])C1: N; 195.9

### CC#CCN(C)C=CC1CCC1

CC#CC[NH+](C)C=CC1CCC1: N; 227.0

### C1CCc2nsnc2C1

C1CCc2[nH+]snc2C1: N; 208.4